**Effects of one substituent (computed, isolated molecules, 298.15 K, ±2 kJ/mol)**

Bond dissociation enthalpy

substituent: molecule; product; bond dissociation enthalpy (kJ/mol)
ethynyl: C#CC(N)CF; C#C[C](N)CF + [H]; 335.9
aminomethyl: NCC(N)CF; NC[C](N)CF + [H]; 376.5
allyl: C=CCC(N)CF; C=CC[C](N)CF + [H]; 378.6
cyanomethyl: N#CCC(N)CF; N#CC[C](N)CF + [H]; 379.9
2-oxopropyl: CC(=O)CC(N)CF; CC(=O)C[C](N)CF + [H]; 382.4
H: NCCF; N[CH]CF + [H]; 381.2

hydroxymethyl: C=CCNC(=O)OCCO; C=CC[NH] + O=[C]OCCO; 431.3
mercapto: C=CCNC(=O)OCS; C=CC[NH] + O=[C]OCS; 431.9
chloro: C=CCNC(=O)OCCl; C=CC[NH] + O=[C]OCCl; 428.3
fluoro: C=CCNC(=O)OCF; C=CC[NH] + O=[C]OCF; 431.8
tert-butyl: C=CCNC(=O)OCC(C)(C)C; C=CC[NH] + CC(C)(C)CO[C]=O; 424.5
formyl: C=CCNC(=O)OCC=O; C=CC[NH] + O=[C]OCC=O; 435.9
acetyl: C=CCNC(=O)OCC(C)=O; C=CC[NH] + CC(=O)CO[C]=O; 437.4
hydroxy: C=CCNC(=O)OCO; C=CC[NH] + O=[C]OCO; 435.1
cyclopropyl: C=CCNC(=O)OCC1CC1; C=CC[NH] + O=[C]OCC1CC1; 424.5
benzyl: C=CCNC(=O)OCCc1ccccc1; C=CC[NH] + O=[C]OCCc1ccccc1; 427.4
methoxy: C=CCNC(=O)OCOC; C=CC[NH] + COCO[C]=O; 425.7
ethyl: C=CCNC(=O)OCCC; C=CC[NH] + CCCO[C]=O; 424.2
vinyl: C=CCNC(=O)OCC=C; C=CC[NH] + C=CCO[C]=O; 425.3
H: C=CCNC(=O)OC; C=CC[NH] + CO[C]=O; 426.2
acetoxy: C=CCNC(=O)OCOC(C)=O; C=CC[NH] + CC(=O)OCO[C]=O; 430.9
aminomethyl: C=CCNC(=O)OCCN; C=CC[NH] + NCCO[C]=O; 424.6
cyano: C=CCNC(=O)OCC#N; C=CC[NH] + N#CCO[C]=O; 437.7
carbamoyl: C=CCNC(=O)OCC(N)=O; C=CC[NH] + NC(=O)CO[C]=O; 433.0
methoxycarbonyl: C=CCNC(=O)OCC(=O)OC; C=CC[NH] + COC(=O)CO[C]=O; 434.9
nitro: C=CCNC(=O)OC[N+](=O)[O-]; C=CC[NH] + O=[C]OC[N+](=O)[O-]; 449.3
amino: C=CCNC(=O)OCN; C=CC[NH] + NCO[C]=O; 420.3
phenyl: C=CCNC(=O)OCc1ccccc1; C=CC[NH] + O=[C]OCc1ccccc1; 427.4
methylsulfonyl: C=CCNC(=O)OCS(C)(=O)=O; C=CC[NH] + CS(=O)(=O)CO[C]=O; 437.6
methylthio: C=CCNC(=O)OCSC; C=CC[NH] + CSCO[C]=O; 427.1
acetamido: C=CCNC(=O)OCNC(C)=O; C=CC[NH] + CC(=O)NCO[C]=O; 432.3
carboxy: C=CCNC(=O)OCC(=O)O; C=CC[NH] + O=[C]OCC(=O)O; 438.2
bromo: C=CCNC(=O)OCBr; C=CC[NH] + O=[C]OCBr; 426.7
dimethylamino: C=CCNC(=O)OCN(C)C; C=CC[NH] + CN(C)CO[C]=O; 420.5
ethynyl: C#CCOC(=O)NCC=C; C#CCO[C]=O + C=CC[NH]; 428.9
methyl: C=CCNC(=O)OCC; C=CC[NH] + CCO[C]=O; 424.8
isopropyl: C=CCNC(=O)OCC(C)C; C=CC[NH] + CC(C)CO[C]=O; 424.7
trifluoromethyl: C=CCNC(=O)OCC(F)(F)F; C=CC[NH] + O=[C]OCC(F)(F)F; 435.5

Oxime formation with NO

substituent: molecule; product; reaction enthalpy (kJ/mol)
chloromethyl: O=CC(Cl)CCCl; ON=CC(Cl)CCCl + O; -55.7
propynyl: CC#CCC(Cl)C=O; CC#CCC(Cl)C=NO + O; -58.6
tert-butyl: CC(C)(C)CC(Cl)C=O; CC(C)(C)CC(Cl)C=NO + O; -58.4
4-chlorophenyl: O=CC(Cl)Cc1ccc(Cl)cc1; ON=CC(Cl)Cc1ccc(Cl)cc1 + O; -58.6
H: CC(Cl)C=O; CC(Cl)C=NO + O; -57.0
amino: NCC(Cl)C=O; NCC(Cl)C=NO + O; -56.3
4-cyanophenyl: N#Cc1ccc(CC(Cl)C=O)cc1; N#Cc1ccc(CC(Cl)C=NO)cc1 + O; -57.8
hydroxy: O=CC(Cl)CO; OCC(Cl)C=NO + O; -54.9